Conformers (calculated, isolated molecules, atoms numbered as in the SMILES, hydrogens last, from a machine-learned potential, ±0.4 kJ/mol)

CC(=O)C(=O)C(=O)[S@](C)=O:

conformer,shape,energy above the lowest (kJ/mol)
1,C1-C2-C4-O5 -28°; C2-C4-C6-O7 115°; C4-C6-S8-C9 117°,0.00
2,C1-C2-C4-O5 27°; C2-C4-C6-O7 -123°; C4-C6-S8-C9 123°,2.48

16
CC(=O)C(=O)C(=O)[S@](C)=O conformer 1, 0.00 kJ/mol
C -2.22 -1.09 -0.79
C -0.83 -1.00 -0.27
O -0.47 -1.21 0.87
C 0.27 -0.62 -1.26
O 0.24 -0.85 -2.44
C 1.52 0.01 -0.59
O 2.60 -0.48 -0.56
S 1.10 1.70 0.03
C 1.41 1.30 1.76
O -0.37 1.78 -0.20
H -2.24 -1.69 -1.69
H -2.88 -1.49 -0.03
H -2.54 -0.08 -1.06
H 0.75 0.49 2.06
H 2.45 1.01 1.84
H 1.22 2.21 2.33

16
CC(=O)C(=O)C(=O)[S@](C)=O conformer 2, 2.48 kJ/mol
C 1.07 -2.46 -0.95
C -0.00 -1.75 -0.20
O -0.47 -2.07 0.87
C -0.61 -0.50 -0.83
O -0.67 -0.27 -2.01
C -1.25 0.46 0.20
O -2.38 0.83 0.18
S 0.04 1.01 1.41
C -0.23 2.75 1.05
O 1.30 0.59 0.72
H 1.95 -1.81 -0.97
H 0.76 -2.63 -1.98
H 1.31 -3.39 -0.46
H 0.45 3.32 1.69
H -1.26 2.98 1.29
H -0.01 2.94 0.00

CC(=O)C(=O)C(=O)c1ccc(C)cc1:

conformer,shape,energy above the lowest (kJ/mol)
1,C1-C2-C4-O5 29°; C2-C4-C6-O7 59°; C4-C6-C8-C9 -177°,0.00
2,C1-C2-C4-O5 -32°; C2-C4-C6-O7 -56°; C4-C6-C8-C9 175°,0.16
3,C1-C2-C4-O5 29°; C2-C4-C6-O7 59°; C4-C6-C8-C9 1°,0.21
4,C1-C2-C4-O5 27°; C2-C4-C6-O7 60°; C4-C6-C8-C9 4°,0.31
5,C1-C2-C4-O5 -131°; C2-C4-C6-O7 28°; C4-C6-C8-C9 12°,12.02

CC(=O)C(=O)C(=O)c1ccc(Cl)cc1:

conformer,shape,energy above the lowest (kJ/mol)
1,C1-C2-C4-O5 -31°; C2-C4-C6-O7 -57°; C4-C6-C8-C9 179°,0.00
2,C1-C2-C4-O5 120°; C2-C4-C6-O7 -19°; C4-C6-C8-C9 171°,12.40